Reaction enthalpies from bond strengths (calculated, isolated molecules, 298.15 K, bond dissociation enthalpies in kJ/mol, ±2 kJ/mol)

COc1cscn1 + bromine (BrBr) -> hydrogen bromide (Br) + COc1csc(Br)n1
Broken: H-C in COc1cscn1 469.5, Br-Br in bromine (BrBr) 192.5
Formed: H-Br in hydrogen bromide (Br) 364.7, C-Br in COc1csc(Br)n1 330.1
ΔH = 662.0 - 694.8 = -32.8 kJ/mol

CSCOC(=O)NCC(F)(F)F + hydrogen ([H][H]) -> NCC(F)(F)F + CSCOC=O
Broken: N-C in CSCOC(=O)NCC(F)(F)F 428.6, H-H in hydrogen ([H][H]) 435.4
Formed: N-H in NCC(F)(F)F 432.0, C-H in CSCOC=O 410.8
ΔH = 864.0 - 842.8 = 21.2 kJ/mol

ClCCCc1ccncc1 + hydrogen bromide (Br) -> ClCCCBr + pyridine (c1ccncc1)
Broken: C-C in ClCCCc1ccncc1 434.0, Br-H in hydrogen bromide (Br) 364.7
Formed: C-Br in ClCCCBr 300.2, C-H in pyridine (c1ccncc1) 468.2
ΔH = 798.7 - 768.4 = 30.3 kJ/mol